## Enthalpies of isomers, computed (gas phase, 298.15 K)

### C6H6ClN3 (±0.5 kcal/mol)

isomer               relative enthalpy (kcal/mol)
Clc1ncc2c(n1)NCC2    0.0
N#CCc1cc(CCl)n[nH]1  18.1
N#CCc1cc(CCl)[nH]n1  17.4

### C4H5NO4 (±0.19 kcal/mol)

isomer              relative enthalpy (kcal/mol)
O=CC/C(=N\O)C(=O)O  0.0
O=CC/C(=N/O)C(=O)O  3.3

### C13H23N7O3S (±1 kcal/mol)

isomer                                                                  relative enthalpy (kcal/mol)
NS(=O)(=O)c1nnnn1/C=C/[C@@H]1CC[C@@H](CO[C@H]2CCNC2)NC1                 31.9
CC[C@@]12[C@@H](OC[N+](=O)[O-])CS[C@@H]1CC[C@]2(N)[C@@H](CN)c1nn[nH]n1  55.7
NC(=O)[C@@H]1C[C@@H](N)[C@H](OCN(C/C=C\O)c2nn[nH]n2)CCCS1               0.0

### C9H12N2OS (±0.2 kcal/mol)

isomer                            relative enthalpy (kcal/mol)
CN(C)[C@@H]1NC(=O)[C@@H]1c1cccs1  2.1
CN(C)[C@@H]1NC(=O)[C@H]1c1cccs1   0.0

### C5H8BrN (±0.17 kcal/mol)

isomer                 relative enthalpy (kcal/mol)
C=CC[C@@H]1N[C@H]1Br   0.0
C=CC[C@@H]1N[C@@H]1Br  0.5

### C10H17N7O4 (±0.3 kcal/mol)

isomer                                               relative enthalpy (kcal/mol)
CN[C@@]1(N(O)[C@H](C)C(N)=O)CN(C(=O)c2c[nH]nn2)CO1   0.0
CN[C@@]1(N(O)[C@@H](C)C(N)=O)CN(C(=O)c2c[nH]nn2)CO1  1.0

### C9H11NO (±0.5 kcal/mol)

isomer                   relative enthalpy (kcal/mol)
C#CCC[C@@](O)(C#N)CC=C   79.0
C#CC[C@@H](N)Cc1ccco1    71.9
Cc1ccc(C(=O)CN)cc1       17.3
C/C(O)=C/c1ccc(N)cc1     21.3
C#CCC[C@@](O)(C#N)C1CC1  85.6
NC/C(O)=C/c1ccccc1       26.6
Cc1ccc(CC(N)=O)cc1       0.0
C=C[C@@H](O)Cc1ccncc1    37.6
CC#C[C@@H](N)Cc1ccco1    71.3
C=C(O)Cc1ccc(N)cc1       25.5
N[C@@H](CC=O)c1ccccc1    24.0
CC#CC[C@@](O)(C#N)C1CC1  81.9

### C10H7BrN2O2 (±0.2 kcal/mol)

isomer                       relative enthalpy (kcal/mol)
N#Cc1ccc(/C=N\OC(=O)CBr)cc1  2.6
N#Cc1ccc(/C=N/OC(=O)CBr)cc1  0.0